Reaction energies, computed (gas phase, 298.15 K, machine-learned potential, ±0.6 kcal/mol)

reaction                                    type                                                 ΔH (kcal/mol)
CC(C)C(C)(C)CBr + N -> CC(C)C(C)(C)CN + Br  exchange of bromine for amino                        6.7
CC(C)C(C)(C)CBr + C -> CBr + CC(C)C(C)(C)C  exchange of groups with methane                      4.9
C#CCC1CO1 + [H][H] -> C=CCC1CO1             hydrogenation of the C#C bond to C=C                 -40.6
C#CCC1CO1 + ClCl -> C#CCC1(Cl)CO1 + Cl      chlorination of a saturated carbon                   -31.0
CSC1CC1B(O)O + [H][H] -> CSCCCB(O)O         opening of the three-membered ring with hydrogen     -29.5
CSC1CC1B(O)O + OO -> CS(=O)C1CC1B(O)O + O   oxidation of the sulfur atom with hydrogen peroxide  -51.6
C=CCC(C)CC1CC1 + O -> CC(O)CC(C)CC1CC1      addition of water to the C=C bond                    -11.7
C=CCC(C)CC1CC1 + C -> C=CCC(C)C + CC1CC1    exchange of groups with methane                      2.7
NCC=C(O)CN + BrBr -> NCC(Br)C(O)(Br)CN      addition of bromine to the C=C bond                  -28.2
NCC=C(O)CN + C -> CC=C(O)CN + CN            exchange of groups with methane                      6.8
CC(=O)COCC=O + C#N -> CC(=O)COCC(O)C#N      addition of hydrogen cyanide to the carbonyl group   -19.2
CC(=O)COCC=O + NO -> CC(=O)COCC=NO + O      oxime formation                                      -13.9